A molecule relaxed and distorted: calculated positions (Å); atoms in the order of the SMILES, hydrogens last

CS(=O)(=O)C[C@@H](O)[C@@H](O)c1ccco1

Relaxed:
atom x y z
C1 0.044 -2.917 -1.783
S2 -0.684 -1.888 -0.551
O3 -1.493 -0.901 -1.227
O4 -1.304 -2.732 0.426
C5 0.689 -1.089 0.253
C6 1.401 0.071 -0.451
O7 1.821 -0.284 -1.751
C8 0.625 1.406 -0.529
O9 -0.211 1.450 -1.660
C10 -0.121 1.699 0.727
C11 -1.430 1.905 1.006
C12 -1.510 2.069 2.430
C13 -0.246 1.946 2.898
O14 0.624 1.717 1.870
H15 -0.790 -3.373 -2.311
H16 0.643 -3.678 -1.290
H17 0.650 -2.305 -2.443
H18 1.401 -1.893 0.444
H19 0.277 -0.777 1.213
H20 2.291 0.260 0.153
H21 1.245 0.209 -2.351
H22 1.375 2.182 -0.694
H23 -0.869 0.741 -1.568
H24 -2.232 1.932 0.293
H25 -2.391 2.251 3.017
H26 0.190 2.000 3.878

96.8 kcal/mol higher:
atom x y z
C1 0.118 -2.940 -1.898
S2 -0.668 -1.987 -0.562
O3 -1.445 -1.018 -1.104
O4 -1.319 -2.757 0.412
C5 0.708 -1.039 0.278
C6 1.274 0.090 -0.447
O7 1.758 -0.181 -1.824
C8 0.729 1.434 -0.557
O9 -0.153 1.417 -1.510
C10 -0.171 1.664 0.693
C11 -1.366 1.932 0.967
C12 -1.407 2.072 2.487
C13 -0.178 1.937 2.847
O14 0.623 1.733 1.833
H15 -0.775 -3.507 -2.276
H16 0.669 -3.550 -1.362
H17 0.702 -2.245 -2.476
H18 1.433 -1.954 0.480
H19 0.404 -0.632 1.224
H20 2.325 0.194 0.212
H21 1.233 0.244 -2.425
H22 1.480 2.307 -0.821
H23 -0.746 0.775 -1.565
H24 -2.291 1.986 0.390
H25 -2.322 2.218 3.024
H26 0.085 2.126 3.906